# Geometry and vibrations of NC(=O)C[C@@H](N)c1ccc(Cl)cc1, C9H11ClN2O (computed, isolated molecules, Å, at the energy minimum)

24
C9H11ClN2O
N 1.617 -1.078 -3.486
C 0.526 -0.540 -2.882
O -0.469 -0.224 -3.509
C 0.661 -0.338 -1.386
C -0.651 0.082 -0.732
N -1.622 -0.998 -0.901
C -0.419 0.359 0.733
C -0.374 -0.682 1.660
C -0.114 -0.430 3.002
C 0.105 0.877 3.417
Cl 0.429 1.197 5.088
C 0.061 1.930 2.516
C -0.203 1.662 1.177
H 2.402 -1.403 -2.958
H 1.577 -1.257 -4.472
H 1.012 -1.263 -0.922
H 1.423 0.426 -1.213
H -0.974 1.013 -1.210
H -1.851 -1.064 -1.885
H -2.477 -0.765 -0.412
H -0.555 -1.693 1.324
H -0.081 -1.235 3.722
H 0.225 2.941 2.859
H -0.247 2.481 0.470

Frequencies (harmonic, cm-1): 27, 45, 52, 74, 153, 156, 193, 207, 276, 327, 348, 365, 393, 417, 462, 498, 535, 550, 603, 638, 644, 700, 733, 822, 838, 850, 887, 891, 957, 968, 993, 1034, 1047, 1091, 1118, 1119, 1131, 1190, 1198, 1222, 1263, 1267, 1312, 1333, 1380, 1392, 1430, 1442, 1455, 1530, 1621, 1630, 1646, 1657, 1761, 3004, 3039, 3089, 3174, 3196, 3211, 3212, 3495, 3579, 3611, 3752
Zero-point energy: 503.8 kJ/mol
Entropy at 298.15 K (vibrations below 60 cm^-1 counted as 60): 476.9 J/(mol K)
Rotational constants (GHz): 2.174, 0.260, 0.257